Bond strengths (calculated, gas phase, 298.15 K, some bonds left out, ±0.018 eV)

CP(C)C=NO:

bond: radicals formed | bond dissociation enthalpy (eV)
C-P: methyl radical, [CH3] + C[P]C=NO | 3.032
C-P: C[P]C + [CH]=NO | 3.414
N-O: CP(C)C=[N] + hydroxyl radical, [OH] | 2.529
C-H: [CH2]P(C)C=NO + hydrogen atom, [H] | 4.240
C-H: CP(C)[C]=NO + hydrogen atom, [H] | 4.262
O-H: CP(C)C=N[O] + hydrogen atom, [H] | 3.530

Cc1ccc(C=NO)cc1:

C-C: methyl radical, [CH3] + ON=Cc1cc[c]cc1 | 4.493
C-C: Cc1cc[c]cc1 + [CH]=NO | 4.883
N-O: Cc1ccc(C=[N])cc1 + hydroxyl radical, [OH] | 2.715
C-H: [CH2]c1ccc(C=NO)cc1 + hydrogen atom, [H] | 3.823
C-H: Cc1[c]cc(C=NO)cc1 + hydrogen atom, [H] | 4.878
C-H: Cc1c[c]c(C=NO)cc1 + hydrogen atom, [H] | 4.899
O-H: Cc1ccc(C=N[O])cc1 + hydrogen atom, [H] | 3.597

N#CC=NO:

C-C: [C]#N + [CH]=NO | 5.286
N-O: [N]=CC#N + hydroxyl radical, [OH] | 2.847
C-H: N#C[C]=NO + hydrogen atom, [H] | 4.519
O-H: N#CC=N[O] + hydrogen atom, [H] | 3.677